Acidities (computed, isolated molecules, 298.15 K, ±2 kJ/mol):

**C#CC(CCC#N)(OC)OC**

{"ion_formed": "[C-]#CC(CCC#N)(OC)OC", "atom": "C", "deprotonation_enthalpy_kj_per_mol": 1503}
{"ion_formed": "C#CC(C[CH-]C#N)(OC)OC", "atom": "C", "deprotonation_enthalpy_kj_per_mol": 1545}

**C#CC(CCC(C)=O)(OC)OC**

{"ion_formed": "C#CC(C[CH-]C(C)=O)(OC)OC", "atom": "C", "deprotonation_enthalpy_kj_per_mol": 1512}
{"ion_formed": "C#CC(CCC([CH2-])=O)(OC)OC", "atom": "C", "deprotonation_enthalpy_kj_per_mol": 1521}
{"ion_formed": "[C-]#CC(CCC(C)=O)(OC)OC", "atom": "C", "deprotonation_enthalpy_kj_per_mol": 1527}

**C#CC(Cc1ccc(OC)cc1)(OC)OC**

{"ion_formed": "[C-]#CC(Cc1ccc(OC)cc1)(OC)OC", "atom": "C", "deprotonation_enthalpy_kj_per_mol": 1528}